Calculated acidities of FC=C=CS (gas phase, 298.15 K, machine-learned potential, ±1.7 kJ/mol)

{"ion_formed": "FC=C=C[S-]", "atom": "S", "deprotonation_enthalpy_kj_per_mol": 1399.8}